Effects of one substituent (calculated, gas phase, 298.15 K, machine-learned potential, ±0.5 kcal/mol):

**Bond dissociation enthalpy**

substituent: molecule | product | bond dissociation enthalpy (kcal/mol)
- hydroxymethyl: CC(C)N1CCC(CO)CC1 | CC(C)N1CC[C](CO)CC1 + [H] | 97.7
- mercapto: CC(C)N1CCC(S)CC1 | CC(C)N1CC[C](S)CC1 + [H] | 93.5
- cyclopropyl: CC(C)N1CCC(C2CC2)CC1 | CC(C)N1CC[C](C2CC2)CC1 + [H] | 96.4
- hydroxy: CC(C)N1CCC(O)CC1 | CC(C)N1CC[C](O)CC1 + [H] | 94.2
- acetamido: CC(=O)NC1CCN(C(C)C)CC1 | CC(=O)N[C]1CCN(C(C)C)CC1 + [H] | 95.3
- bromo: CC(C)N1CCC(Br)CC1 | CC(C)N1CC[C](Br)CC1 + [H] | 97.6
- acetoxy: CC(=O)OC1CCN(C(C)C)CC1 | CC(=O)O[C]1CCN(C(C)C)CC1 + [H] | 99.5
- trifluoromethyl: CC(C)N1CCC(C(F)(F)F)CC1 | CC(C)N1CC[C](C(F)(F)F)CC1 + [H] | 99.7

- methoxy: COc1ccc(OC(C)=O)nn1 | COc1[c]cc(OC(C)=O)nn1 + [H] | 113.4
- carbamoyl: CC(=O)Oc1ccc(C(N)=O)nn1 | CC(=O)Oc1c[c]c(C(N)=O)nn1 + [H] | 114.9
- ethyl: CCc1ccc(OC(C)=O)nn1 | CCc1[c]cc(OC(C)=O)nn1 + [H] | 111.3
- isopropyl: CC(=O)Oc1ccc(C(C)C)nn1 | CC(=O)Oc1c[c]c(C(C)C)nn1 + [H] | 110.9
- nitro: CC(=O)Oc1ccc([N+](=O)[O-])nn1 | CC(=O)Oc1c[c]c([N+](=O)[O-])nn1 + [H] | 114.4
- carboxy: CC(=O)Oc1ccc(C(=O)O)nn1 | CC(=O)Oc1c[c]c(C(=O)O)nn1 + [H] | 115.1
- methyl: CC(=O)Oc1ccc(C)nn1 | CC(=O)Oc1c[c]c(C)nn1 + [H] | 111.3
- ethynyl: C#Cc1ccc(OC(C)=O)nn1 | C#Cc1[c]cc(OC(C)=O)nn1 + [H] | 112.7

**Proton affinity**

substituent: molecule | product | proton affinity (kcal/mol)
- silyl: O=C(O)C(=O)C[SiH3] | O=C(O)C(=[OH+])C[SiH3] | 191.8
- chloro: O=C(O)C(=O)CCl | O=C(O)C(=[OH+])CCl | 177.5
- trifluoromethyl: O=C(O)C(=O)CC(F)(F)F | O=C(O)C(=[OH+])CC(F)(F)F | 173.5
- fluoro: O=C(O)C(=O)CF | O=C(O)C(=[OH+])CF | 175.3
- tert-butyl: CC(C)(C)CC(=O)C(=O)O | CC(C)(C)CC(=[OH+])C(=O)O | 190.0
- 4-methoxyphenyl: COc1ccc(CC(=O)C(=O)O)cc1 | COc1ccc(CC(=[OH+])C(=O)O)cc1 | 196.1
- ethyl: CCCC(=O)C(=O)O | CCCC(=[OH+])C(=O)O | 187.0
- 4-chlorophenyl: O=C(O)C(=O)Cc1ccc(Cl)cc1 | O=C(O)C(=[OH+])Cc1ccc(Cl)cc1 | 189.3